Calculated electron affinities of radicals (isolated molecules, 298.15 K, machine-learned potential, ±2 kJ/mol):

radical: anion, electron affinity (kJ/mol)
N#Cc1ccnc([O])c1: N#Cc1ccnc([O-])c1, 328.9